## Computed bonds broken and formed (gas phase, 298.15 K, bond dissociation enthalpies in kJ/mol, ±2 kJ/mol)

NC(=O)CC=NCC(N)=O + Br -> NC(=O)CBr + C=NCC(N)=O: ΔH 46.6 kJ/mol
  broken: C-C in NC(=O)CC=NCC(N)=O 371.1, Br-H in Br 364.7
  formed: C-Br in NC(=O)CBr 277.2, C-H in C=NCC(N)=O 412.0